Calculated bonds broken and formed (gas phase, 298.15 K, bond dissociation enthalpies in kcal/mol, ±0.5 kcal/mol)

O=C(O)C1CCO1 + chloromethane, CCl -> methane, C + O=C(O)C1OCC1Cl; broken H-C in O=C(O)C1CCO1 102.2, C-Cl in chloromethane, CCl 83.6; formed H-C in methane, C 104.7, C-Cl in O=C(O)C1OCC1Cl 84.4; ΔH 185.8 - 189.1 = -3.3 kcal/mol

CCc1cnc(C)nc1 + hydrogen chloride, Cl -> chloromethane, CCl + CCc1cncnc1; broken C-C in CCc1cnc(C)nc1 102.7, Cl-H in hydrogen chloride, Cl 103.0; formed C-Cl in chloromethane, CCl 83.6, C-H in CCc1cncnc1 109.1; ΔH 205.7 - 192.7 = 13.0 kcal/mol